**Computed conformers (isolated molecules, atoms numbered as in the SMILES, hydrogens last, ±0.004 eV)**

**C=C[C@@H](S/C=C\Br)C(=O)O**

conformer: shape | relative energy (eV)
1: C1-C2-C3-S4 110°; C2-C3-S4-C5 62°; C3-S4-C5-C6 -169°; C2-C3-C8-O9 -37°; C3-C8-O10-H17 177° | 0.000
2: C1-C2-C3-S4 108°; C2-C3-S4-C5 -168°; C3-S4-C5-C6 -177°; C2-C3-C8-O9 -29°; C3-C8-O10-H17 178° | 0.049
3: C1-C2-C3-S4 115°; C2-C3-S4-C5 -68°; C3-S4-C5-C6 -170°; C2-C3-C8-O9 -46°; C3-C8-O10-H17 178° | 0.052
4: C1-C2-C3-S4 -124°; C2-C3-S4-C5 53°; C3-S4-C5-C6 -179°; C2-C3-C8-O9 117°; C3-C8-O10-H17 -177° | 0.054
5: C1-C2-C3-S4 11°; C2-C3-S4-C5 -169°; C3-S4-C5-C6 176°; C2-C3-C8-O9 142°; C3-C8-O10-H17 -176° | 0.076

**CO[C@@H]1C[C@H](F)OC1=O**

conformer: shape; relative energy (eV)
1: C1-O2-C3-C4 -175°; 0.000
2: C1-O2-C3-C4 -168°; 0.040
3: C1-O2-C3-C4 66°; 0.079
4: C1-O2-C3-C4 -81°; 0.089
5: C1-O2-C3-C4 -75°; 0.127

**CC(=O)c1cc(F)nc(CN)c1**

conformer: shape | relative energy (eV)
1: C1-C2-C4-C5 178°; N8-C9-C10-N11 -164°; C9-C10-N11-H19 77° | 0.000
2: C1-C2-C4-C5 -180°; N8-C9-C10-N11 49°; C9-C10-N11-H19 61° | 0.012
3: C1-C2-C4-C5 1°; N8-C9-C10-N11 51°; C9-C10-N11-H19 -55° | 0.034
4: C1-C2-C4-C5 0°; N8-C9-C10-N11 1°; C9-C10-N11-H19 -57° | 0.036
5: C1-C2-C4-C5 -2°; N8-C9-C10-N11 113°; C9-C10-N11-H19 -176° | 0.127

**NN[C@@]1(CCCc2nn[nH]n2)CC[C@@H]1O**

1: H16-N1-N2-C3 -81°; N1-N2-C3-C4 -65°; N2-C3-C4-C5 -62°; C3-C4-C5-C6 62°; C4-C5-C6-C7 -86°; hydrogen bond O15-H···N8 2.00 Å | 0.000
2: H16-N1-N2-C3 150°; N1-N2-C3-C4 51°; N2-C3-C4-C5 59°; C3-C4-C5-C6 -167°; C4-C5-C6-C7 65° | 0.094
3: H16-N1-N2-C3 -88°; N1-N2-C3-C4 54°; N2-C3-C4-C5 64°; C3-C4-C5-C6 -167°; C4-C5-C6-C7 65° | 0.131
4: H16-N1-N2-C3 32°; N1-N2-C3-C4 -56°; N2-C3-C4-C5 -53°; C3-C4-C5-C6 -174°; C4-C5-C6-C7 -179° | 0.166
5: H16-N1-N2-C3 -31°; N1-N2-C3-C4 -68°; N2-C3-C4-C5 -55°; C3-C4-C5-C6 -180°; C4-C5-C6-C7 -64° | 0.212

**NN[C@@]1(CCCc2nn[nH]n2)CC[C@H]1O**

1: H16-N1-N2-C3 90°; N1-N2-C3-C4 -60°; N2-C3-C4-C5 -45°; C3-C4-C5-C6 -76°; C4-C5-C6-C7 81°; hydrogen bond N2-H···N8 2.27 Å | 0.000
2: H16-N1-N2-C3 162°; N1-N2-C3-C4 57°; N2-C3-C4-C5 49°; C3-C4-C5-C6 75°; C4-C5-C6-C7 -78°; hydrogen bond N2-H···N8 2.26 Å | 0.009
3: H16-N1-N2-C3 -79°; N1-N2-C3-C4 59°; N2-C3-C4-C5 57°; C3-C4-C5-C6 175°; C4-C5-C6-C7 -66° | 0.042
4: H16-N1-N2-C3 -81°; N1-N2-C3-C4 63°; N2-C3-C4-C5 -179°; C3-C4-C5-C6 -178°; C4-C5-C6-C7 65° | 0.076
5: H16-N1-N2-C3 160°; N1-N2-C3-C4 66°; N2-C3-C4-C5 -165°; C3-C4-C5-C6 85°; C4-C5-C6-C7 -170° | 0.116

**O=S(=O)(N[C@@H]1CCC[C@H]1CO)[C@@H]1CCOc2nsnc21**

1: O1-S2-N4-C5 -43°; S2-N4-C5-C6 -121°; C8-C9-C10-O11 -172°; C9-C10-O11-H32 -73°; O1-S2-C12-C13 -61°; hydrogen bond O11-H···O1 2.01 Å | 0.000
2: O1-S2-N4-C5 -67°; S2-N4-C5-C6 178°; C8-C9-C10-O11 -177°; C9-C10-O11-H32 178°; O1-S2-C12-C13 -61° | 0.008
3: O1-S2-N4-C5 39°; S2-N4-C5-C6 -127°; C8-C9-C10-O11 -180°; C9-C10-O11-H32 76°; O1-S2-C12-C13 -26° | 0.034
4: O1-S2-N4-C5 -170°; S2-N4-C5-C6 -84°; C8-C9-C10-O11 -64°; C9-C10-O11-H32 -174°; O1-S2-C12-C13 68° | 0.036
5: O1-S2-N4-C5 -8°; S2-N4-C5-C6 -146°; C8-C9-C10-O11 60°; C9-C10-O11-H32 88°; O1-S2-C12-C13 61°; hydrogen bond O11-H···O1 2.00 Å | 0.096